Calculated effects of one substituent (gas phase, 298.15 K, from a machine-learned potential, ±0.03 eV):

Bond dissociation enthalpy:

substituent: molecule, product, bond dissociation enthalpy (eV)
tert-butyl: CC(C)(C)c1ccc(C(C)(C)C)[nH]1, CC(C)(C)c1[c]cc(C(C)(C)C)[nH]1 + [H], 5.148
4-chlorophenyl: CC(C)(C)c1ccc(-c2ccc(Cl)cc2)[nH]1, CC(C)(C)c1c[c]c(-c2ccc(Cl)cc2)[nH]1 + [H], 5.158
mercapto: CC(C)(C)c1ccc(S)[nH]1, CC(C)(C)c1c[c]c(S)[nH]1 + [H], 5.160
aminomethyl: CC(C)(C)c1ccc(CN)[nH]1, CC(C)(C)c1c[c]c(CN)[nH]1 + [H], 5.163
benzyl: CC(C)(C)c1ccc(Cc2ccccc2)[nH]1, CC(C)(C)c1c[c]c(Cc2ccccc2)[nH]1 + [H], 5.165
cyclopropyl: CC(C)(C)c1ccc(C2CC2)[nH]1, CC(C)(C)c1c[c]c(C2CC2)[nH]1 + [H], 5.166
methyl: Cc1ccc(C(C)(C)C)[nH]1, Cc1[c]cc(C(C)(C)C)[nH]1 + [H], 5.166
H: CC(C)(C)c1ccc[nH]1, CC(C)(C)c1c[c]c[nH]1 + [H], 5.168
amino: CC(C)(C)c1ccc(N)[nH]1, CC(C)(C)c1c[c]c(N)[nH]1 + [H], 5.170
dimethylamino: CN(C)c1ccc(C(C)(C)C)[nH]1, CN(C)c1[c]cc(C(C)(C)C)[nH]1 + [H], 5.172
ethynyl: C#Cc1ccc(C(C)(C)C)[nH]1, C#Cc1[c]cc(C(C)(C)C)[nH]1 + [H], 5.199
methoxy: COc1ccc(C(C)(C)C)[nH]1, COc1[c]cc(C(C)(C)C)[nH]1 + [H], 5.203
hydroxy: CC(C)(C)c1ccc(O)[nH]1, CC(C)(C)c1c[c]c(O)[nH]1 + [H], 5.206
cyano: CC(C)(C)c1ccc(C#N)[nH]1, CC(C)(C)c1c[c]c(C#N)[nH]1 + [H], 5.218
bromo: CC(C)(C)c1ccc(Br)[nH]1, CC(C)(C)c1c[c]c(Br)[nH]1 + [H], 5.221
chloro: CC(C)(C)c1ccc(Cl)[nH]1, CC(C)(C)c1c[c]c(Cl)[nH]1 + [H], 5.227

Hydrolysis of the C(=O)-N bond with O:

substituent: molecule, product, reaction enthalpy (eV)
fluoro: NCCOC(=O)NCF, NCCOC(=O)O + NCF, 0.149
chloro: NCCOC(=O)NCCl, NCCOC(=O)O + NCCl, 0.181
bromo: NCCOC(=O)NCBr, NCBr + NCCOC(=O)O, 0.188
cyano: N#CCNC(=O)OCCN, N#CCN + NCCOC(=O)O, 0.226
trifluoromethyl: NCCOC(=O)NCC(F)(F)F, NCC(F)(F)F + NCCOC(=O)O, 0.245
ethynyl: C#CCNC(=O)OCCN, C#CCN + NCCOC(=O)O, 0.273
nitro: NCCOC(=O)NC[N+](=O)[O-], NCCOC(=O)O + NC[N+](=O)[O-], 0.294
methoxy: COCNC(=O)OCCN, COCN + NCCOC(=O)O, 0.295
carboxy: NCCOC(=O)NCC(=O)O, NCC(=O)O + NCCOC(=O)O, 0.309
methylsulfonyl: CS(=O)(=O)CNC(=O)OCCN, CS(=O)(=O)CN + NCCOC(=O)O, 0.312
methoxycarbonyl: COC(=O)CNC(=O)OCCN, COC(=O)CN + NCCOC(=O)O, 0.314
acetoxy: CC(=O)OCNC(=O)OCCN, CC(=O)OCN + NCCOC(=O)O, 0.319
mercapto: NCCOC(=O)NCS, NCCOC(=O)O + NCS, 0.329
methylthio: CSCNC(=O)OCCN, CSCN + NCCOC(=O)O, 0.337
formyl: NCCOC(=O)NCC=O, NCC=O + NCCOC(=O)O, 0.344
vinyl: C=CCNC(=O)OCCN, C=CCN + NCCOC(=O)O, 0.345
hydroxy: NCCOC(=O)NCO, NCCOC(=O)O + NCO, 0.354
acetyl: CC(=O)CNC(=O)OCCN, CC(=O)CN + NCCOC(=O)O, 0.363
H: CNC(=O)OCCN, CN + NCCOC(=O)O, 0.364
dimethylamino: CN(C)CNC(=O)OCCN, CN(C)CN + NCCOC(=O)O, 0.370
methyl: CCNC(=O)OCCN, CCN + NCCOC(=O)O, 0.371
amino: NCCOC(=O)NCN, NCCOC(=O)O + NCN, 0.376
cyclopropyl: NCCOC(=O)NCC1CC1, NCC1CC1 + NCCOC(=O)O, 0.381
ethyl: CCCNC(=O)OCCN, CCCN + NCCOC(=O)O, 0.381
phenyl: NCCOC(=O)NCc1ccccc1, NCCOC(=O)O + NCc1ccccc1, 0.392
aminomethyl: NCCNC(=O)OCCN, NCCN + NCCOC(=O)O, 0.392
benzyl: NCCOC(=O)NCCc1ccccc1, NCCOC(=O)O + NCCc1ccccc1, 0.397
isopropyl: CC(C)CNC(=O)OCCN, CC(C)CN + NCCOC(=O)O, 0.401
hydroxymethyl: NCCOC(=O)NCCO, NCCO + NCCOC(=O)O, 0.405
tert-butyl: CC(C)(C)CNC(=O)OCCN, CC(C)(C)CN + NCCOC(=O)O, 0.406

Hydrolysis of the C(=O)-O bond with O:

fluoro: O=C(OCF)c1cccc(Cc2ccccc2)c1, O=C(O)c1cccc(Cc2ccccc2)c1 + OCF, -0.009
chloro: O=C(OCCl)c1cccc(Cc2ccccc2)c1, O=C(O)c1cccc(Cc2ccccc2)c1 + OCCl, 0.031
bromo: O=C(OCBr)c1cccc(Cc2ccccc2)c1, O=C(O)c1cccc(Cc2ccccc2)c1 + OCBr, 0.037
mercapto: O=C(OCS)c1cccc(Cc2ccccc2)c1, O=C(O)c1cccc(Cc2ccccc2)c1 + OCS, 0.143
hydroxy: O=C(OCO)c1cccc(Cc2ccccc2)c1, O=C(O)c1cccc(Cc2ccccc2)c1 + OCO, 0.156
amino: NCOC(=O)c1cccc(Cc2ccccc2)c1, NCO + O=C(O)c1cccc(Cc2ccccc2)c1, 0.167
methyl: CCOC(=O)c1cccc(Cc2ccccc2)c1, CCO + O=C(O)c1cccc(Cc2ccccc2)c1, 0.208
H: COC(=O)c1cccc(Cc2ccccc2)c1, CO + O=C(O)c1cccc(Cc2ccccc2)c1, 0.213